Electron affinities of radicals (calculated, isolated molecules, 298.15 K, ±0.5 kcal/mol)

radical	anion	electron affinity (kcal/mol)
CCCC([NH])CCN	CCCC([NH-])CCN	24.3
CCCC(N)CC[NH]	CCCC(N)CC[NH-]	25.6
O=C1CCC[C]1C1CC1	O=C1CCC[C-]1C1CC1	34.1
[S]N1CCOCC1	[S-]N1CCOCC1	34.2
O=C1[CH]CCC1C1CC1	O=C1[CH-]CCC1C1CC1	41.0
CC(=O)CC(=O)[CH]S	CC(=O)CC(=O)[CH-]S	49.9
CC(=O)CC(=O)C[S]	CC(=O)CC(=O)C[S-]	65.3
CC(=O)[CH]C(=O)CS	CC(=O)[CH-]C(=O)CS	71.8